Calculated bond dissociation enthalpy by substituent (gas phase, 298.15 K, from a machine-learned potential, ±2 kJ/mol)

substituent: molecule, product, bond dissociation enthalpy (kJ/mol)
amino: C=CCN(C)C(=O)CN, C=CCN(C)C(=O)[CH]N + [H], 341.3
vinyl: C=CCC(=O)N(C)CC=C, C=C[CH]C(=O)N(C)CC=C + [H], 346.3
acetamido: C=CCN(C)C(=O)CNC(C)=O, C=CCN(C)C(=O)[CH]NC(C)=O + [H], 354.8
mercapto: C=CCN(C)C(=O)CS, C=CCN(C)C(=O)[CH]S + [H], 354.9
hydroxy: C=CCN(C)C(=O)CO, C=CCN(C)C(=O)[CH]O + [H], 356.6
4-nitrophenyl: C=CCN(C)C(=O)Cc1ccc([N+](=O)[O-])cc1, C=CCN(C)C(=O)[CH]c1ccc([N+](=O)[O-])cc1 + [H], 360.3
ethynyl: C#CCC(=O)N(C)CC=C, C#C[CH]C(=O)N(C)CC=C + [H], 371.1
methylthio: C=CCN(C)C(=O)CSC, C=CCN(C)C(=O)[CH]SC + [H], 372.1
cyclopropyl: C=CCN(C)C(=O)CC1CC1, C=CCN(C)C(=O)[CH]C1CC1 + [H], 380.9
formyl: C=CCN(C)C(=O)CC=O, C=CCN(C)C(=O)[CH]C=O + [H], 385.8
carboxy: C=CCN(C)C(=O)CC(=O)O, C=CCN(C)C(=O)[CH]C(=O)O + [H], 389.5
cyano: C=CCN(C)C(=O)CC#N, C=CCN(C)C(=O)[CH]C#N + [H], 390.8
acetoxy: C=CCN(C)C(=O)COC(C)=O, C=CCN(C)C(=O)[CH]OC(C)=O + [H], 394.7
methyl: C=CCN(C)C(=O)CC, C=CCN(C)C(=O)[CH]C + [H], 396.5
fluoro: C=CCN(C)C(=O)CF, C=CCN(C)C(=O)[CH]F + [H], 396.7
ethyl: C=CCN(C)C(=O)CCC, C=CCN(C)C(=O)[CH]CC + [H], 396.7
tert-butyl: C=CCN(C)C(=O)CC(C)(C)C, C=CCN(C)C(=O)[CH]C(C)(C)C + [H], 396.9
acetyl: C=CCN(C)C(=O)CC(C)=O, C=CCN(C)C(=O)[CH]C(C)=O + [H], 399.6
bromo: C=CCN(C)C(=O)CBr, C=CCN(C)C(=O)[CH]Br + [H], 401.8
methylsulfonyl: C=CCN(C)C(=O)CS(C)(=O)=O, C=CCN(C)C(=O)[CH]S(C)(=O)=O + [H], 425.8